# Computed torsional profiles of C=CCC=C=CC (gas phase, the rest relaxed at each angle, atoms numbered as in the SMILES, hydrogens last, ±0.4 kJ/mol)

| C2-C3-C4-C5 angle (degrees) | relative energy (kJ/mol) |
| --- | --- |
| -165 | 7.0 |
| -150 | 3.9 |
| -135 | 1.2 |
| -120 | 0.0 |
| -105 | 0.5 |
| -90 | 2.5 |
| -75 | 5.3 |
| -60 | 7.0 |
| -45 | 5.8 |
| -30 | 3.2 |
| -15 | 1.1 |
| 0 | 0.8 |
| 15 | 1.1 |
| 30 | 3.2 |
| 45 | 5.8 |
| 60 | 7.0 |
| 75 | 5.3 |
| 90 | 2.5 |
| 105 | 0.5 |
| 120 | 0.0 |
| 135 | 1.2 |
| 150 | 3.9 |
| 165 | 7.0 |
| 180 | 8.7 |